## Calculated geometry (gas phase, Å, at the energy minimum)

31
C11H15N3O2
N 1.145 0.827 -2.900
C -2.579 -0.756 -2.546
H 1.290 3.247 3.888
C 1.000 -1.499 -2.229
O 2.815 -0.043 -1.644
C 1.324 1.355 2.134
H 1.552 -2.181 -1.593
H 1.002 -1.885 -3.248
C -0.117 -1.776 0.521
H -1.774 1.412 3.494
H -0.265 3.046 4.427
C 1.749 -0.171 -2.212
H -3.033 -0.463 -3.487
H -0.623 -2.555 1.091
H -3.043 -1.659 -2.158
N 0.349 2.999 3.632
H -2.677 0.032 -1.802
H 0.878 -2.147 0.262
C 0.025 -0.539 1.369
C -1.042 -0.083 2.142
C -0.934 1.072 2.902
H 0.211 0.706 -3.250
H 1.543 1.746 -2.842
O -1.203 -0.993 -2.846
C -0.432 -1.358 -1.785
H 2.250 1.915 2.123
C 0.256 1.804 2.910
C 1.206 0.198 1.373
H 2.046 -0.124 0.769
H -1.971 -0.639 2.145
N -0.948 -1.490 -0.641

Structure: CO/C(CC(N)=O)=N/Cc1ccc(N)cc1

24
C8H14O2
H -3.844 0.806 -0.455
C -1.639 -0.332 0.336
C 0.823 -0.511 0.889
H -1.551 -1.058 -0.483
C 3.014 1.202 -1.349
C 2.652 -0.156 -0.778
C -0.562 -0.585 1.348
H -0.052 -1.045 3.335
H 1.577 -0.703 1.646
H 4.082 1.232 -1.581
O 2.242 1.393 -2.529
C -0.848 -0.866 2.626
H -1.868 -0.920 2.970
O -2.911 -0.424 0.927
H -1.500 0.665 -0.105
C -3.929 -0.194 -0.018
H 2.795 1.982 -0.615
H 2.421 2.269 -2.872
C 1.218 -0.236 -0.361
H 0.488 -0.038 -1.137
H -4.878 -0.277 0.502
H 2.861 -0.905 -1.547
H -3.893 -0.933 -0.825
H 3.301 -0.366 0.074

Structure: C=C(/C=C/CCO)COC

23
C8H9N3O3
C -0.636 0.589 1.913
C 0.963 -1.278 -2.622
O 2.081 -3.071 -3.532
C 0.664 -1.061 -0.252
C -0.024 0.138 -0.461
N 1.483 -2.029 -3.762
H -1.718 0.490 4.345
H 0.147 0.263 -3.861
H 1.692 -2.692 -1.201
C -1.203 1.416 4.114
H -0.203 1.368 4.545
H -1.006 1.760 0.281
N -1.172 1.597 2.674
O 1.290 -1.571 -4.880
H -1.052 2.536 2.339
C 1.157 -1.766 -1.340
H -0.740 1.540 -1.930
C 0.283 -0.091 -2.852
N -0.528 0.926 0.573
O -0.323 -0.489 2.374
H -1.749 2.246 4.552
H 0.799 -1.433 0.749
C -0.207 0.612 -1.767

Structure: CNC(=O)Nc1ccc([N+](=O)[O-])cc1

31
C12H16N2O
H 0.232 1.948 0.838
H -1.026 1.870 -0.412
C -3.433 -1.900 2.052
H 1.127 -1.020 -1.202
H -4.344 -2.177 1.541
C -0.600 1.350 0.444
C 0.785 -0.019 -0.964
H -2.332 -1.557 0.237
C -1.124 -1.194 1.966
C -3.394 -1.883 3.444
C -2.223 -1.518 4.096
C 2.614 1.939 -3.441
H 0.867 -0.420 1.836
C 0.110 -0.857 1.169
C 3.515 1.591 -4.600
H 2.997 1.837 -5.525
H -4.274 -2.146 4.015
H 0.538 -1.775 0.760
H 0.976 2.056 -1.475
N 2.125 0.874 -2.743
C -2.304 -1.558 1.318
H 3.803 0.542 -4.621
C -1.095 -1.172 3.357
N -0.176 0.024 0.045
H -1.364 1.260 1.212
H -0.186 -0.878 3.866
H 4.406 2.210 -4.542
C 1.246 1.029 -1.660
H 2.390 -0.051 -3.028
H -2.188 -1.495 5.176
O 2.330 3.089 -3.161

Structure: CC(=O)N/C=C/N(C)Cc1ccccc1